Proton affinities of CN(C)C=CC(O)F, computed (gas phase, 298.15 K, from a machine-learned potential, ±1.9 kJ/mol)

ion formed	atom	proton affinity (kJ/mol)
C[NH+](C)C=CC(O)F	N	907